Proton affinities, calculated (gas phase, 298.15 K, from a machine-learned potential, ±0.5 kcal/mol)

Clc1cccnc1C1CC1:

ion formed	atom	proton affinity (kcal/mol)
Clc1ccc[nH+]c1C1CC1	N	221.8

O=CCC(=O)OCC(F)(F)F:

ion formed	atom	proton affinity (kcal/mol)
O=CCC(=[OH+])OCC(F)(F)F	O	195.8